**Calculated bond lengths and angles (gas phase, atoms numbered as in the SMILES, hydrogens last)**

**C(=N/CC1CCC1)/c1ccccc1**

bond: length (Å)
C1=N2: 1.273
N2-C3: 1.454
C3-C4: 1.516
C4-C5: 1.545
C5-C6: 1.545
C6-C7: 1.545
C1-C8: 1.483
C8:C9: 1.397
C9:C10: 1.390
C10:C11: 1.390
C11:C12: 1.391
C12:C13: 1.388
C7-C4: 1.544
C13:C8: 1.397

angle: value (degrees)
N2-C1-C8: 130.4
C1-N2-C3: 121.3
N2-C3-C4: 110.2
C3-C4-C5: 119.0
C3-C4-C7: 119.4
C5-C4-C7: 88.2
C4-C5-C6: 88.2
C5-C6-C7: 88.2
C6-C7-C4: 88.2
C1-C8-C9: 123.5
C1-C8-C13: 117.6
C9-C8-C13: 118.8
C8-C9-C10: 120.4
C9-C10-C11: 120.3

**C(=N\CC1CCC1)/c1ccccc1**

bond: length (Å)
C1=N2: 1.271
N2-C3: 1.449
C3-C4: 1.512
C4-C5: 1.545
C5-C6: 1.545
C6-C7: 1.545
C1-C8: 1.470
C8:C9: 1.398
C9:C10: 1.386
C10:C11: 1.394
C11:C12: 1.389
C12:C13: 1.391
C7-C4: 1.544
C13:C8: 1.394

angle: value (degrees)
N2-C1-C8: 122.6
C1-N2-C3: 117.2
N2-C3-C4: 110.0
C3-C4-C5: 118.4
C3-C4-C7: 118.5
C5-C4-C7: 88.2
C4-C5-C6: 88.1
C5-C6-C7: 88.2
C6-C7-C4: 88.1
C1-C8-C9: 121.3
C1-C8-C13: 119.2
C9-C8-C13: 119.5
C8-C9-C10: 120.0
C9-C10-C11: 120.3

**COCOS(=O)(=O)c1ccccc1**

bond: length (Å)
C1-O2: 1.421
O2-C3: 1.374
C3-O4: 1.444
O4-S5: 1.591
S5=O6: 1.418
S5=O7: 1.424
S5-C8: 1.756
C8:C9: 1.392
C9:C10: 1.389
C10:C11: 1.392
C11:C12: 1.391
C12:C13: 1.390
C13:C8: 1.390

angle: value (degrees)
C1-O2-C3: 113.4
O2-C3-O4: 112.8
C3-O4-S5: 118.4
O4-S5-O6: 104.5
O4-S5-O7: 108.5
O4-S5-C8: 102.8
O6-S5-O7: 121.8
O6-S5-C8: 108.5
O7-S5-C8: 109.0
S5-C8-C9: 118.7
S5-C8-C13: 119.6
C9-C8-C13: 121.7
C8-C9-C10: 118.9
C9-C10-C11: 120.0

**CC[C@@H]1CO[C@@H](S)C1**

bond: length (Å)
C1-C2: 1.522
C2-C3: 1.522
C3-C4: 1.540
C4-O5: 1.432
O5-C6: 1.400
C6-S7: 1.836
C6-C8: 1.521
C8-C3: 1.537

angle: value (degrees)
C1-C2-C3: 112.8
C2-C3-C4: 113.2
C2-C3-C8: 113.5
C4-C3-C8: 103.1
C3-C4-O5: 107.2
C4-O5-C6: 107.8
O5-C6-S7: 113.1
O5-C6-C8: 104.8
S7-C6-C8: 108.5
C6-C8-C3: 102.8

**CC[C@@H]1CO[C@H](S)C1**

bond: length (Å)
C1-C2: 1.522
C2-C3: 1.520
C3-C4: 1.522
C4-O5: 1.422
O5-C6: 1.408
C6-S7: 1.828
C6-C8: 1.541
C8-C3: 1.538

angle: value (degrees)
C1-C2-C3: 112.9
C2-C3-C4: 113.9
C2-C3-C8: 114.4
C4-C3-C8: 101.5
C3-C4-O5: 104.5
C4-O5-C6: 106.6
O5-C6-S7: 112.6
O5-C6-C8: 107.0
S7-C6-C8: 108.0
C6-C8-C3: 103.9

**NCC/C=C/C(=O)Cc1ccccc1**

bond: length (Å)
N1-C2: 1.459
C2-C3: 1.528
C3-C4: 1.492
C4=C5: 1.337
C5-C6: 1.477
C6=O7: 1.217
C6-C8: 1.521
C8-C9: 1.511
C9:C10: 1.396
C10:C11: 1.390
C11:C12: 1.392
C12:C13: 1.390
C13:C14: 1.392
C14:C9: 1.393

angle: value (degrees)
N1-C2-C3: 110.1
C2-C3-C4: 109.9
C3-C4-C5: 124.9
C4-C5-C6: 124.2
C5-C6-O7: 120.4
C5-C6-C8: 119.0
O7-C6-C8: 120.5
C6-C8-C9: 111.3
C8-C9-C10: 120.1
C8-C9-C14: 121.1
C10-C9-C14: 118.7
C9-C10-C11: 120.6
C10-C11-C12: 120.2
C11-C12-C13: 119.6